# Proton affinities (calculated, gas phase, 298.15 K, ±0.02 eV)

## CCC(CC=O)C(F)(F)F

ion formed	atom	proton affinity (eV)
CCC(CC=[OH+])C(F)(F)F	O	8.042

## CCCC(=O)C=CCC(F)(F)F

ion formed	atom	proton affinity (eV)
CCCC(=[OH+])C=CCC(F)(F)F	O	8.734

## CC(=O)Oc1ccnc(OC(C)=O)c1

ion formed	atom	proton affinity (eV)
CC(=O)Oc1cc[nH+]c(OC(C)=O)c1	N	9.886
CC(=O)Oc1cc(OC(C)=[OH+])ccn1	O	8.613

## N#CC(O)(Cc1cccs1)c1ccco1

ion formed	atom	proton affinity (eV)
[NH+]#CC(O)(Cc1cccs1)c1ccco1	N	8.435
N#CC([OH2+])(Cc1cccs1)c1ccco1	O	8.156